Proton affinities, calculated (isolated molecules, 298.15 K, ±0.6 kcal/mol)

N#Cc1ccc(C(C#N)CCCl)cc1:

ion formed: atom; proton affinity (kcal/mol)
N#CC(CCCl)c1ccc(C#[NH+])cc1: N; 191.7
N#Cc1ccc(C(C#[NH+])CCCl)cc1: N; 187.8

C#CC(CBr)C(=O)NCC(N)=O:

C#CC(CBr)C(=O)NCC(N)=[OH+]: O; 218.9
C#CC(CBr)C(=[OH+])NCC(N)=O: O; 215.5

C#CC(CC(=O)O)C(=O)NC:

C#CC(CC(=O)O)C(=[OH+])NC: O; 222.2

C#CC(CC(C)=O)C(=O)NCC(F)(F)F:

C#CC(CC(C)=O)C(=[OH+])NCC(F)(F)F: O; 215.5